Calculated heats of reaction (isolated molecules, 298.15 K, machine-learned potential, ±3 kJ/mol):

{"reaction": "C=CC(CC)CO + methane, C ⇌ C=CC(C)CO + ethane, CC", "type": "exchange of groups with methane", "delta_h_kj_per_mol": 11, "delta_g_kj_per_mol": 8}
{"reaction": "C=CC(CC)CO + water, O ⇌ CCC(CO)CCO", "type": "addition of water to the C=C bond", "delta_h_kj_per_mol": -33, "delta_g_kj_per_mol": 17}
{"reaction": "C=CC(CC)CO + hydrogen chloride, Cl ⇌ CCC(CO)CCCl", "type": "addition of hydrogen chloride to the C=C bond", "delta_h_kj_per_mol": -56, "delta_g_kj_per_mol": -12}
{"reaction": "C=CC(CC)CO + hydrogen, [H][H] ⇌ CCC(CC)CO", "type": "hydrogenation of the C=C bond", "delta_h_kj_per_mol": -116, "delta_g_kj_per_mol": -81}
{"reaction": "C=CC(CC)CO + water, O ⇌ CCC(CO)C(C)O", "type": "addition of water to the C=C bond", "delta_h_kj_per_mol": -48, "delta_g_kj_per_mol": 2}
{"reaction": "C=CC(CC)CO + chlorine, ClCl ⇌ C=CC(Cl)(CC)CO + hydrogen chloride, Cl", "type": "chlorination of a saturated carbon", "delta_h_kj_per_mol": -134, "delta_g_kj_per_mol": -129}
{"reaction": "C=CC(CC)CO + hydrogen chloride, Cl ⇌ CCC(CO)C(C)Cl", "type": "addition of hydrogen chloride to the C=C bond", "delta_h_kj_per_mol": -65, "delta_g_kj_per_mol": -21}
{"reaction": "C=CC(CC)CO + 1,3-butadiene, C=CC=C ⇌ CCC(CO)C1CC=CCC1", "type": "Diels-Alder reaction with 1,3-butadiene", "delta_h_kj_per_mol": -150, "delta_g_kj_per_mol": -89}
{"reaction": "C=CC(CO)CS(C)(=O)=O + bromine, BrBr ⇌ CS(=O)(=O)CC(CO)C(Br)CBr", "type": "addition of bromine to the C=C bond", "delta_h_kj_per_mol": -116, "delta_g_kj_per_mol": -64}
{"reaction": "C=CC(CO)CS(C)(=O)=O + water, O ⇌ CS(=O)(=O)CC(CO)CCO", "type": "addition of water to the C=C bond", "delta_h_kj_per_mol": -39, "delta_g_kj_per_mol": 9}
{"reaction": "C=CC(CO)CS(C)(=O)=O + water, O ⇌ CC(O)C(CO)CS(C)(=O)=O", "type": "addition of water to the C=C bond", "delta_h_kj_per_mol": -52, "delta_g_kj_per_mol": -4}
{"reaction": "C=CC(CO)CS(C)(=O)=O ⇌ C=CC(C=O)CS(C)(=O)=O + hydrogen, [H][H]", "type": "loss of hydrogen from the alcohol", "delta_h_kj_per_mol": 79, "delta_g_kj_per_mol": 40}
{"reaction": "C=CC(CO)CS(C)(=O)=O + 1,3-butadiene, C=CC=C ⇌ CS(=O)(=O)CC(CO)C1CC=CCC1", "type": "Diels-Alder reaction with 1,3-butadiene", "delta_h_kj_per_mol": -160, "delta_g_kj_per_mol": -96}
{"reaction": "C=CC(CO)CS(C)(=O)=O + hydrogen bromide, Br ⇌ CS(=O)(=O)CC(CO)CCBr", "type": "addition of hydrogen bromide to the C=C bond", "delta_h_kj_per_mol": -74, "delta_g_kj_per_mol": -26}
{"reaction": "C=CC(CO)CS(C)(=O)=O ⇌ C=CC(=C)CS(C)(=O)=O + water, O", "type": "loss of water", "delta_h_kj_per_mol": 24, "delta_g_kj_per_mol": -24}
{"reaction": "C=CC(CO)CS(C)(=O)=O + chlorine, ClCl ⇌ C=CC(CO)C(Cl)S(C)(=O)=O + hydrogen chloride, Cl", "type": "chlorination of a saturated carbon", "delta_h_kj_per_mol": -103, "delta_g_kj_per_mol": -102}